## Conformers, computed (isolated molecules, atoms numbered as in the SMILES, hydrogens last, from a machine-learned potential, ±0.1 kcal/mol)

### CN(C)/N=C\C=C/c1ccc(N)cc1

| conformer | shape | energy above the lowest (kcal/mol) |
| --- | --- | --- |
| 1 | C1-N2-N4-C5 -73°; N4-C5-C6-C7 165°; C6-C7-C8-C9 -31°; C10-C11-N12-H26 157° | 0.00 |
| 2 | C1-N2-N4-C5 167°; N4-C5-C6-C7 165°; C6-C7-C8-C9 -32°; C10-C11-N12-H26 -156° | 0.02 |
| 3 | C1-N2-N4-C5 -154°; N4-C5-C6-C7 177°; C6-C7-C8-C9 143°; C10-C11-N12-H26 26° | 1.79 |

### C/N=C/C=C/C#N

| conformer | shape | energy above the lowest (kcal/mol) |
| --- | --- | --- |
| 1 | N2-C3-C4-C5 180° | 0.00 |
| 2 | N2-C3-C4-C5 -180° | 1.87 |
| 3 | N2-C3-C4-C5 1° | 3.72 |

### C/N=C\C=C\C#N

| conformer | shape | energy above the lowest (kcal/mol) |
| --- | --- | --- |
| 1 | N2-C3-C4-C5 -180° | 0.00 |
| 2 | N2-C3-C4-C5 44° | 3.11 |

### C/N=C/C=C\C(=O)O

| conformer | shape | energy above the lowest (kcal/mol) |
| --- | --- | --- |
| 1 | N2-C3-C4-C5 1°; C4-C5-C6-O7 179°; C5-C6-O8-H15 0°; hydrogen bond O8-H···N2 1.66 Å | 0.00 |
| 2 | N2-C3-C4-C5 180°; C4-C5-C6-O7 179°; C5-C6-O8-H15 180° | 0.13 |
| 3 | N2-C3-C4-C5 180°; C4-C5-C6-O7 -1°; C5-C6-O8-H15 -180° | 0.51 |
| 4 | N2-C3-C4-C5 180°; C4-C5-C6-O7 -8°; C5-C6-O8-H15 -1° | 4.09 |